Distorted molecules, computed positions (Å) and forces (meV/Å, ±9). Atoms in the order of the SMILES, hydrogens last

C=C[C@@H](O/C=C\CF)[S@](C)=O

Energy above the relaxed shape: 6198 meV

Positions:
C1 -0.295 0.600 2.830
C2 -1.356 0.795 1.803
C3 -1.129 0.809 0.418
O4 0.113 0.707 0.036
C5 0.536 1.110 -1.226
C6 1.625 0.828 -1.734
C7 2.631 -0.227 -1.147
F8 2.528 -1.489 -1.342
S9 -2.107 -0.470 -0.425
C10 -1.171 -1.749 -0.115
O11 -2.344 -0.101 -1.795
H12 0.826 0.395 2.468
H13 -0.437 0.470 3.696
H14 -2.271 0.972 2.272
H15 -1.570 1.830 -0.015
H16 -0.461 1.561 -1.764
H17 1.770 0.858 -2.652
H18 3.623 0.210 -1.368
H19 2.452 -0.239 0.122
H20 -0.366 -1.711 -0.666
H21 -1.709 -2.747 -0.527
H22 -1.023 -1.992 0.991

Forces:
C1 1674 1212 -16960
C2 5269 -1124 7116
C3 -3180 3019 -3353
O4 5694 -226 -423
C5 -10364 2283 2284
C6 5309 -5348 4631
C7 -158 5680 6372
F8 -707 -3752 -2549
S9 -6461 3039 3643
C10 -1799 -6884 2436
O11 1041 184 -2833
H12 -2737 601 676
H13 -2527 -1276 11931
H14 -1648 135 -143
H15 259 -1894 570
H16 2963 -596 860
H17 1033 1492 -8194
H18 -188 -864 78
H19 828 1044 -3170
H20 4991 8 -2320
H21 769 2343 863
H22 -63 922 -1521

O=[N+]([O-])/C=C/C=C/C=C\C1CCC1

Energy above the relaxed shape: 161 meV

Positions:
O1 -4.824 -2.802 0.502
N2 -5.116 -2.297 -0.574
O3 -6.170 -2.481 -1.173
C4 -4.171 -1.409 -1.218
C5 -2.991 -1.141 -0.651
C6 -2.016 -0.264 -1.244
C7 -0.829 -0.004 -0.654
C8 0.161 0.880 -1.225
C9 1.362 1.167 -0.688
C10 1.939 0.647 0.575
C11 2.502 1.668 1.599
C12 3.654 0.682 1.887
C13 3.362 0.028 0.520
H14 -4.538 -1.025 -2.155
H15 -2.765 -1.608 0.300
H16 -2.256 0.200 -2.194
H17 -0.613 -0.481 0.294
H18 -0.104 1.347 -2.168
H19 1.999 1.858 -1.232
H20 1.264 -0.042 1.081
H21 2.865 2.559 1.086
H22 1.787 1.997 2.501
H23 3.402 0.011 2.707
H24 4.646 1.092 2.055
H25 3.947 0.499 -0.271
H26 3.438 -1.052 0.426

Forces:
O1 -6 2 -7
N2 10 3 -16
O3 9 -1 14
C4 -17 -9 13
C5 -3 -18 10
C6 25 23 -4
C7 -6 -2 -3
C8 36 10 10
C9 -40 3 -8
C10 -74 -14 32
C11 -1444 585 1829
C12 -36 -11 83
C13 11 88 -11
H14 -6 4 -11
H15 -2 0 0
H16 -5 2 0
H17 0 -1 2
H18 -5 -6 10
H19 9 2 -8
H20 15 8 -11
H21 -53 35 71
H22 1586 -689 -2006
H23 7 6 -17
H24 1 11 3
H25 -7 -13 9
H26 -5 -16 14

C=CC[C@@H](C=C)C[C@H](C=C)S(C)(=O)=O

Energy above the relaxed shape: 549 meV

Positions:
C1 2.141 3.805 1.543
C2 2.409 2.638 1.019
C3 1.702 1.381 1.483
C4 0.889 0.707 0.320
C5 1.751 0.215 -0.741
C6 1.795 0.630 -2.006
C7 0.082 -0.450 0.896
C8 -0.879 -1.098 -0.098
C9 -1.951 -0.140 -0.589
C10 -2.137 0.195 -1.839
S11 -1.628 -2.588 0.647
C12 -2.565 -3.269 -0.599
O13 -2.520 -2.124 1.675
O14 -0.567 -3.456 0.955
H15 1.475 3.943 2.342
H16 2.692 4.679 1.133
H17 3.145 2.447 0.200
H18 2.403 0.618 1.869
H19 1.006 1.607 2.317
H20 0.200 1.470 -0.084
H21 2.511 -0.564 -0.453
H22 1.065 1.373 -2.332
H23 2.453 0.243 -2.722
H24 -0.557 -0.059 1.765
H25 0.732 -1.182 1.345
H26 -0.293 -1.470 -0.966
H27 -2.601 0.260 0.189
H28 -2.912 0.910 -2.134
H29 -1.536 -0.207 -2.607
H30 -1.939 -3.523 -1.498
H31 -3.023 -4.216 -0.181
H32 -3.324 -2.602 -0.903

Forces:
C1 1672 2035 -1260
C2 275 -2644 -632
C3 -298 -387 -167
C4 -747 818 1069
C5 2246 -1146 -696
C6 -1576 833 769
C7 -1771 753 1676
C8 -56 -190 -1093
C9 247 -680 1993
C10 -964 959 -865
S11 -232 2905 570
C12 -70 -2513 -1468
O13 -6 -265 -29
O14 1458 -1483 547
H15 -812 147 811
H16 -629 -488 579
H17 -676 636 744
H18 -82 383 -185
H19 321 -20 -494
H20 210 -270 97
H21 -832 694 -88
H22 272 -71 -49
H23 868 -527 -790
H24 820 -431 -1081
H25 355 -421 -26
H26 -347 97 379
H27 193 -16 -85
H28 299 -341 161
H29 623 -342 -802
H30 -445 173 1022
H31 554 1072 -432
H32 -872 733 -173

O=C(O)/C=C(\C1CC1)[C@@H]1CO1

Energy above the relaxed shape: 479 meV

Positions:
O1 1.138 2.757 0.540
C2 0.248 2.339 1.216
O3 -0.266 3.062 2.270
C4 -0.362 0.971 1.170
C5 -0.054 0.022 0.325
C6 0.949 0.100 -0.736
C7 1.863 -1.076 -0.993
C8 0.843 -0.780 -1.987
C9 -0.866 -1.275 0.391
C10 -2.238 -1.341 0.071
O11 -1.810 -1.390 1.441
H12 0.144 3.872 2.231
H13 -1.159 0.820 1.944
H14 1.385 1.064 -0.824
H15 1.780 -1.944 -0.377
H16 2.936 -0.812 -1.205
H17 0.016 -1.416 -2.096
H18 1.156 -0.245 -2.913
H19 -0.307 -2.176 0.197
H20 -2.748 -0.382 -0.226
H21 -2.726 -2.200 -0.348

Forces:
O1 487 602 -668
C2 -551 -1094 1380
O3 -1418 -3367 -721
C4 -1346 2320 2320
C5 -586 -2325 -1289
C6 -153 -714 -27
C7 2413 435 247
C8 614 2037 -1191
C9 2378 592 377
C10 -2537 2057 -629
O11 -214 -252 -340
H12 1546 3036 -57
H13 876 -31 -943
H14 291 445 -332
H15 -198 -360 239
H16 -1347 -309 150
H17 -922 -680 -64
H18 -315 -703 793
H19 299 -181 179
H20 552 -967 478
H21 131 -546 99

C=C(C)C[C@@H](CF)C(=O)O

Energy above the relaxed shape: 5173 meV

Positions:
C1 1.387 -0.527 1.874
C2 1.358 -0.347 0.595
C3 2.149 0.428 -0.469
C4 0.128 -0.825 -0.138
C5 -1.008 0.040 -0.610
C6 -1.989 -0.755 -1.089
F7 -1.805 -1.391 -2.301
C8 -1.480 0.929 0.414
O9 -2.059 0.759 1.469
O10 -0.857 2.128 0.378
H11 2.391 0.185 2.114
H12 0.927 -1.059 2.442
H13 2.670 -0.323 -1.091
H14 1.800 1.284 -0.859
H15 3.107 0.705 -0.015
H16 -0.289 -1.628 0.590
H17 0.394 -1.621 -1.026
H18 -0.625 0.743 -1.262
H19 -2.826 0.019 -1.427
H20 -2.456 -1.294 -0.434
H21 -1.146 2.657 1.030

Forces:
C1 10794 9199 -4718
C2 -3395 1029 -5364
C3 4483 -3798 3986
C4 438 -6023 657
C5 5167 1319 1621
C6 -6160 3199 -7452
F7 1081 -731 359
C8 538 2476 5428
O9 -1262 -1772 -1049
O10 2293 -2092 -5804
H11 -2532 -2351 1011
H12 -5518 -5854 6504
H13 -1357 326 -797
H14 -1909 2418 -1758
H15 -9 762 586
H16 -95 1337 -930
H17 -356 2359 1564
H18 721 983 -2249
H19 977 -1352 857
H20 -2167 -3903 3699
H21 -1730 2467 3846

COc1ccc([C@@H](CC2CC2)N=O)cc1

Energy above the relaxed shape: 2008 meV

Positions:
C1 -4.090 0.526 -2.800
O2 -2.661 0.184 -3.104
C3 -1.857 -0.162 -2.096
C4 -0.567 -0.447 -2.457
C5 0.396 -0.841 -1.456
C6 -0.055 -0.889 -0.108
C7 0.908 -1.283 0.873
C8 1.211 -0.229 2.021
C9 1.706 1.008 1.384
C10 3.291 1.087 1.156
C11 2.627 1.915 2.271
N12 0.397 -2.494 1.624
O13 1.112 -3.354 1.705
C14 -1.373 -0.588 0.226
C15 -2.209 -0.182 -0.708
H16 -4.506 0.730 -3.752
H17 -4.106 1.402 -2.087
H18 -4.595 -0.427 -2.376
H19 -0.239 -0.440 -3.526
H20 1.335 -1.032 -1.706
H21 1.891 -1.551 0.447
H22 1.896 -0.559 2.809
H23 0.305 0.107 2.484
H24 1.258 1.584 0.726
H25 3.662 1.600 0.315
H26 3.905 0.298 1.512
H27 2.828 1.653 3.228
H28 2.575 3.006 2.086
H29 -1.645 -0.731 1.314
H30 -3.250 0.006 -0.475

Forces:
C1 1723 -1673 1769
O2 -2563 720 -278
C3 221 311 1445
C4 2700 -1033 -19
C5 -6476 1697 1029
C6 590 318 -2495
C7 2350 -340 2863
C8 -986 21 -1450
C9 6650 -687 3595
C10 -2440 604 1575
C11 -701 791 -4242
N12 -5335 5769 -413
O13 5161 -6065 538
C14 2051 -1037 3335
C15 -3070 595 -3278
H16 -338 429 -697
H17 -215 -1040 -825
H18 737 1744 -426
H19 -564 127 1052
H20 3845 -872 -944
H21 -416 16 -22
H22 -52 -281 -418
H23 -904 -522 570
H24 -2807 1883 -3072
H25 229 509 -832
H26 175 -781 81
H27 426 -863 2705
H28 -83 -864 203
H29 33 408 -1500
H30 59 116 149

C[C@@H](O)[C@H](O)[C@@H]1CO1

Energy above the relaxed shape: 4459 meV

Positions:
C1 -1.642 0.855 1.575
C2 -0.594 0.936 0.275
O3 0.506 1.585 0.611
C4 -0.231 -0.621 0.071
O5 0.702 -0.954 1.087
C6 0.110 -0.775 -1.370
C7 1.508 -1.319 -1.652
O8 1.529 0.003 -1.646
H9 -1.769 1.993 1.556
H10 -0.851 0.409 2.465
H11 -2.565 0.348 1.330
H12 -1.298 1.211 -0.537
H13 0.992 1.589 -0.108
H14 -1.269 -1.200 0.139
H15 1.131 -0.153 1.319
H16 -0.250 -0.622 -2.174
H17 2.108 -1.794 -0.799
H18 1.913 -1.503 -2.661

Forces:
C1 4870 2289 -312
C2 -5338 -5511 2009
O3 -2169 1998 5259
C4 -3271 1230 -313
O5 -1312 -1984 -1757
C6 10884 -2553 9026
C7 1819 -2476 185
O8 -1990 3788 1733
H9 -415 -1514 1416
H10 -3033 1361 -2197
H11 174 -304 245
H12 1155 688 -142
H13 4416 296 -5476
H14 2208 848 522
H15 611 1284 198
H16 -6514 2055 -9505
H17 -1183 286 -1173
H18 -911 -1784 283